Bond lengths and angles, computed (gas phase, atoms numbered as in the SMILES, hydrogens last):

C=C[C@H](CN)C[C@H](C=C)c1ccc([N+](=O)[O-])cc1

| bond | length (Å) |
| --- | --- |
| C1=C2 | 1.333 |
| C2-C3 | 1.497 |
| C3-C4 | 1.537 |
| C4-N5 | 1.455 |
| C3-C6 | 1.532 |
| C6-C7 | 1.532 |
| C7-C8 | 1.507 |
| C8=C9 | 1.332 |
| C7-C10 | 1.515 |
| C10:C11 | 1.395 |
| C11:C12 | 1.389 |
| C12:C13 | 1.385 |
| C13-N14 | 1.467 |
| N14=O15 | 1.222 |
| N14-O16 | 1.223 |
| C13:C17 | 1.387 |
| C17:C18 | 1.387 |
| C18:C10 | 1.397 |

| angle | value (degrees) |
| --- | --- |
| C1-C2-C3 | 125.0 |
| C2-C3-C4 | 110.4 |
| C2-C3-C6 | 110.7 |
| C4-C3-C6 | 109.9 |
| C3-C4-N5 | 116.0 |
| C3-C6-C7 | 113.8 |
| C6-C7-C8 | 114.5 |
| C6-C7-C10 | 110.1 |
| C8-C7-C10 | 110.0 |
| C7-C8-C9 | 126.8 |
| C7-C10-C11 | 120.5 |
| C7-C10-C18 | 120.5 |
| C11-C10-C18 | 118.9 |
| C10-C11-C12 | 121.1 |

C=C[C@H](CN)C[C@@H](C=C)c1ccc([N+](=O)[O-])cc1

| bond | length (Å) |
| --- | --- |
| C1=C2 | 1.333 |
| C2-C3 | 1.497 |
| C3-C4 | 1.538 |
| C4-N5 | 1.454 |
| C3-C6 | 1.529 |
| C6-C7 | 1.530 |
| C7-C8 | 1.507 |
| C8=C9 | 1.332 |
| C7-C10 | 1.515 |
| C10:C11 | 1.397 |
| C11:C12 | 1.387 |
| C12:C13 | 1.388 |
| C13-N14 | 1.467 |
| N14=O15 | 1.223 |
| N14-O16 | 1.222 |
| C13:C17 | 1.385 |
| C17:C18 | 1.390 |
| C18:C10 | 1.394 |

| angle | value (degrees) |
| --- | --- |
| C1-C2-C3 | 125.2 |
| C2-C3-C4 | 110.1 |
| C2-C3-C6 | 111.3 |
| C4-C3-C6 | 109.7 |
| C3-C4-N5 | 116.0 |
| C3-C6-C7 | 113.8 |
| C6-C7-C8 | 113.6 |
| C6-C7-C10 | 111.0 |
| C8-C7-C10 | 109.8 |
| C7-C8-C9 | 126.3 |
| C7-C10-C11 | 120.2 |
| C7-C10-C18 | 120.9 |
| C11-C10-C18 | 118.9 |
| C10-C11-C12 | 121.0 |

C=C[C@H](CN)C[C@@H](C=C)c1ccco1

| bond | length (Å) |
| --- | --- |
| C1=C2 | 1.333 |
| C2-C3 | 1.497 |
| C3-C4 | 1.536 |
| C4-N5 | 1.455 |
| C3-C6 | 1.529 |
| C6-C7 | 1.529 |
| C7-C8 | 1.508 |
| C8=C9 | 1.331 |
| C7-C10 | 1.493 |
| C10:C11 | 1.357 |
| C11:C12 | 1.434 |
| C12:C13 | 1.354 |
| C13:O14 | 1.361 |
| O14:C10 | 1.364 |

| angle | value (degrees) |
| --- | --- |
| C1-C2-C3 | 125.1 |
| C2-C3-C4 | 110.3 |
| C2-C3-C6 | 111.2 |
| C4-C3-C6 | 109.8 |
| C3-C4-N5 | 116.0 |
| C3-C6-C7 | 113.3 |
| C6-C7-C8 | 113.9 |
| C6-C7-C10 | 111.1 |
| C8-C7-C10 | 110.1 |
| C7-C8-C9 | 126.3 |
| C7-C10-C11 | 133.3 |
| C7-C10-O14 | 116.7 |
| C11-C10-O14 | 110.0 |
| C10-C11-C12 | 106.5 |

C=C[C@H](CO)C[C@H](C=C)C(C)(C)C

| bond | length (Å) |
| --- | --- |
| C1=C2 | 1.332 |
| C2-C3 | 1.499 |
| C3-C4 | 1.529 |
| C4-O5 | 1.418 |
| C3-C6 | 1.531 |
| C6-C7 | 1.535 |
| C7-C8 | 1.502 |
| C8=C9 | 1.332 |
| C7-C10 | 1.555 |
| C10-C11 | 1.530 |
| C10-C12 | 1.529 |
| C10-C13 | 1.528 |

| angle | value (degrees) |
| --- | --- |
| C1-C2-C3 | 124.7 |
| C2-C3-C4 | 108.9 |
| C2-C3-C6 | 111.0 |
| C4-C3-C6 | 111.0 |
| C3-C4-O5 | 113.5 |
| C3-C6-C7 | 113.5 |
| C6-C7-C8 | 109.0 |
| C6-C7-C10 | 113.5 |
| C8-C7-C10 | 112.6 |
| C7-C8-C9 | 124.6 |
| C7-C10-C11 | 109.8 |
| C7-C10-C12 | 108.9 |
| C7-C10-C13 | 112.1 |
| C11-C10-C12 | 107.9 |

C=C[C@H](CO)C[C@H](C=C)C1CC1

| bond | length (Å) |
| --- | --- |
| C1=C2 | 1.334 |
| C2-C3 | 1.498 |
| C3-C4 | 1.527 |
| C4-O5 | 1.414 |
| C3-C6 | 1.530 |
| C6-C7 | 1.525 |
| C7-C8 | 1.505 |
| C8=C9 | 1.333 |
| C7-C10 | 1.514 |
| C10-C11 | 1.500 |
| C11-C12 | 1.507 |
| C12-C10 | 1.500 |

| angle | value (degrees) |
| --- | --- |
| C1-C2-C3 | 124.7 |
| C2-C3-C4 | 109.3 |
| C2-C3-C6 | 111.3 |
| C4-C3-C6 | 109.9 |
| C3-C4-O5 | 112.8 |
| C3-C6-C7 | 114.3 |
| C6-C7-C8 | 114.7 |
| C6-C7-C10 | 110.9 |
| C8-C7-C10 | 109.0 |
| C7-C8-C9 | 127.1 |
| C7-C10-C11 | 119.4 |
| C7-C10-C12 | 119.2 |
| C11-C10-C12 | 60.3 |
| C10-C11-C12 | 59.9 |

C=C[C@H](CO)C[C@@H](C=C)C1CC1

| bond | length (Å) |
| --- | --- |
| C1=C2 | 1.334 |
| C2-C3 | 1.498 |
| C3-C4 | 1.529 |
| C4-O5 | 1.414 |
| C3-C6 | 1.528 |
| C6-C7 | 1.535 |
| C7-C8 | 1.500 |
| C8=C9 | 1.332 |
| C7-C10 | 1.519 |
| C10-C11 | 1.500 |
| C11-C12 | 1.507 |
| C12-C10 | 1.503 |

| angle | value (degrees) |
| --- | --- |
| C1-C2-C3 | 124.8 |
| C2-C3-C4 | 109.3 |
| C2-C3-C6 | 111.7 |
| C4-C3-C6 | 109.6 |
| C3-C4-O5 | 112.7 |
| C3-C6-C7 | 114.8 |
| C6-C7-C8 | 108.9 |
| C6-C7-C10 | 110.9 |
| C8-C7-C10 | 113.3 |
| C7-C8-C9 | 124.4 |
| C7-C10-C11 | 121.9 |
| C7-C10-C12 | 121.4 |
| C11-C10-C12 | 60.2 |
| C10-C11-C12 | 60.0 |